Enthalpies of homolysis (computed, gas phase, 298.15 K, some bonds left out, ±0.5 kcal/mol):

Cc1nc2ccc(N(C)C)cc2[nH]1

bond: radicals formed, enthalpy of homolysis (kcal/mol)
C-H: Cc1nc2[c]cc(N(C)C)cc2[nH]1 + [H], 114.0
C-H: Cc1nc2ccc(N(C)C)[c]c2[nH]1 + [H], 112.5
C-H: Cc1nc2c[c]c(N(C)C)cc2[nH]1 + [H], 111.4
C-C: [CH3] + CN(C)c1ccc2n[c][nH]c2c1, 109.6
C-N: Cc1nc2cc[c]cc2[nH]1 + C[N]C, 93.5
C-H: [CH2]N(C)c1ccc2nc(C)[nH]c2c1 + [H], 89.8
C-H: [CH2]c1nc2ccc(N(C)C)cc2[nH]1 + [H], 89.2
N-H: CC1=Nc2ccc(N(C)C)cc2[N]1 + [H], 88.5
C-N: C[N]c1ccc2nc(C)[nH]c2c1 + [CH3], 67.2

Cc1nc2ccc(N)cc2[nH]1

C-H: Cc1nc2[c]cc(N)cc2[nH]1 + [H], 114.2
C-H: Cc1nc2ccc(N)[c]c2[nH]1 + [H], 114.0
C-H: Cc1nc2c[c]c(N)cc2[nH]1 + [H], 113.5
C-C: [CH3] + Nc1ccc2n[c][nH]c2c1, 109.6
C-N: Cc1nc2cc[c]cc2[nH]1 + [NH2], 103.1
C-H: [CH2]c1nc2ccc(N)cc2[nH]1 + [H], 89.1
N-H: Cc1nc2ccc([NH])cc2[nH]1 + [H], 87.8

Cc1nc2ccc(O)cc2[nH]1

C-H: Cc1nc2ccc(O)[c]c2[nH]1 + [H], 114.5
C-H: Cc1nc2[c]cc(O)cc2[nH]1 + [H], 114.5
C-H: Cc1nc2c[c]c(O)cc2[nH]1 + [H], 113.5
C-O: Cc1nc2cc[c]cc2[nH]1 + [OH], 110.9
C-C: [CH3] + Oc1ccc2n[c][nH]c2c1, 109.8
N-H: CC1=Nc2ccc(O)cc2[N]1 + [H], 93.6
C-H: [CH2]c1nc2ccc(O)cc2[nH]1 + [H], 89.9
O-H: Cc1nc2ccc([O])cc2[nH]1 + [H], 83.3

Cc1nc2ccc(S(C)(=O)=O)cc2[nH]1

C-H: Cc1nc2ccc(S(C)(=O)=O)[c]c2[nH]1 + [H], 115.4
C-H: Cc1nc2[c]cc(S(C)(=O)=O)cc2[nH]1 + [H], 115.0
C-H: Cc1nc2c[c]c(S(C)(=O)=O)cc2[nH]1 + [H], 114.6
C-C: [CH3] + CS(=O)(=O)c1ccc2n[c][nH]c2c1, 110.8
C-H: [CH2]S(=O)(=O)c1ccc2nc(C)[nH]c2c1 + [H], 104.1
N-H: CC1=Nc2ccc(S(C)(=O)=O)cc2[N]1 + [H], 101.3
C-H: [CH2]c1nc2ccc(S(C)(=O)=O)cc2[nH]1 + [H], 91.3
C-S: Cc1nc2cc[c]cc2[nH]1 + C[S](=O)=O, 84.8
C-S: Cc1nc2ccc([S](=O)=O)cc2[nH]1 + [CH3], 71.6